**Calculated bond strengths (isolated molecules, 298.15 K, machine-learned potential, ±0.5 kcal/mol)**

CC(=O)NCC(O)(O)CO:

bond	radicals formed	bond dissociation enthalpy (kcal/mol)
C-C	CC(=O)NC[C](O)O + [CH2]O	86.7
C-C	[CH2]NC(C)=O + OC[C](O)O	87.3
C-C	[CH3] (methyl radical) + O=[C]NCC(O)(O)CO	90.5
C-H	CC(=O)N[CH]C(O)(O)CO + [H] (hydrogen atom)	95.8
C-H	CC(=O)NCC(O)(O)[CH]O + [H] (hydrogen atom)	96.1
C-O	[CH2]C(O)(O)CNC(C)=O + [OH] (hydroxyl radical)	97.8
C-N	C[C]=O (acetyl radical) + [NH]CC(O)(O)CO	98.0
C-H	[CH2]C(=O)NCC(O)(O)CO + [H] (hydrogen atom)	98.6
C-N	CC([NH])=O + [CH2]C(O)(O)CO	99.5
C-O	CC(=O)NC[C](O)CO + [OH] (hydroxyl radical)	100.0
O-H	CC(=O)NCC(O)(O)C[O] + [H] (hydrogen atom)	107.5
O-H	CC(=O)NCC([O])(O)CO + [H] (hydrogen atom)	108.7
N-H	CC(=O)[N]CC(O)(O)CO + [H] (hydrogen atom)	109.4

CC(=O)NCC(O)(O)c1ccco1:

bond	radicals formed	bond dissociation enthalpy (kcal/mol)
C-C	[CH2]NC(C)=O + O[C](O)c1ccco1	75.4
C-O	CC(=O)NC[C](O)c1ccco1 + [OH] (hydroxyl radical)	85.5
C-C	[CH3] (methyl radical) + O=[C]NCC(O)(O)c1ccco1	91.1
C-H	CC(=O)N[CH]C(O)(O)c1ccco1 + [H] (hydrogen atom)	96.3
C-H	[CH2]C(=O)NCC(O)(O)c1ccco1 + [H] (hydrogen atom)	98.6
C-N	C[C]=O (acetyl radical) + [NH]CC(O)(O)c1ccco1	98.8
C-N	CC([NH])=O + [CH2]C(O)(O)c1ccco1	101.5
C-C	CC(=O)NC[C](O)O + [c]1ccco1	107.5
O-H	CC(=O)NCC([O])(O)c1ccco1 + [H] (hydrogen atom)	109.1
N-H	CC(=O)[N]CC(O)(O)c1ccco1 + [H] (hydrogen atom)	110.1
C-H	CC(=O)NCC(O)(O)c1cc[c]o1 + [H] (hydrogen atom)	119.6
C-H	CC(=O)NCC(O)(O)c1c[c]co1 + [H] (hydrogen atom)	119.8
C-H	CC(=O)NCC(O)(O)c1[c]cco1 + [H] (hydrogen atom)	121.0

CC(=O)OC(C)(O)O:

bond	radicals formed	bond dissociation enthalpy (kcal/mol)
C-C	CC(=O)O[C](O)O + [CH3] (methyl radical)	93.3
C-C	[CH3] (methyl radical) + CC(O)(O)O[C]=O	95.4
C-O	CC([O])=O + C[C](O)O	96.7
C-H	[CH2]C(=O)OC(C)(O)O + [H] (hydrogen atom)	98.5
C-O	C[C](O)OC(C)=O + [OH] (hydroxyl radical)	103.6
C-O	C[C]=O (acetyl radical) + CC([O])(O)O	104.4
C-H	[CH2]C(O)(O)OC(C)=O + [H] (hydrogen atom)	105.4
O-H	CC(=O)OC(C)([O])O + [H] (hydrogen atom)	111.4

CC(=O)OCC(O)(O)N(C)C:

bond	radicals formed	bond dissociation enthalpy (kcal/mol)
C-N	CC(=O)OC[C](O)O + C[N]C	80.4
C-N	C[N]C(O)(O)COC(C)=O + [CH3] (methyl radical)	80.9
C-C	[CH2]OC(C)=O + CN(C)[C](O)O	87.3
C-O	CC([O])=O + [CH2]C(O)(O)N(C)C	90.7
C-H	[CH2]N(C)C(O)(O)COC(C)=O + [H] (hydrogen atom)	93.3
C-O	CC(=O)OC[C](O)N(C)C + [OH] (hydroxyl radical)	96.6
C-C	[CH3] (methyl radical) + CN(C)C(O)(O)CO[C]=O	96.8
C-H	[CH2]C(=O)OCC(O)(O)N(C)C + [H] (hydrogen atom)	99.4
C-O	C[C]=O (acetyl radical) + CN(C)C(O)(O)C[O]	99.7
C-H	CC(=O)O[CH]C(O)(O)N(C)C + [H] (hydrogen atom)	100.8
O-H	CC(=O)OCC([O])(O)N(C)C + [H] (hydrogen atom)	105.4

CC(=O)OCC(O)(O)OC(F)(F)F:

bond	radicals formed	bond dissociation enthalpy (kcal/mol)
C-C	[CH2]OC(C)=O + O[C](O)OC(F)(F)F	91.8
C-O	CC([O])=O + [CH2]C(O)(O)OC(F)(F)F	92.3
C-C	[CH3] (methyl radical) + O=[C]OCC(O)(O)OC(F)(F)F	96.8
C-H	[CH2]C(=O)OCC(O)(O)OC(F)(F)F + [H] (hydrogen atom)	98.8
C-O	CC(=O)OC[C](O)O + [O]C(F)(F)F	100.3
C-O	C[C]=O (acetyl radical) + [O]CC(O)(O)OC(F)(F)F	100.5
C-H	CC(=O)O[CH]C(O)(O)OC(F)(F)F + [H] (hydrogen atom)	101.5
C-O	CC(=O)OC[C](O)OC(F)(F)F + [OH] (hydroxyl radical)	102.8
C-O	CC(=O)OCC([O])(O)O + F[C](F)F	105.6
O-H	CC(=O)OCC([O])(O)OC(F)(F)F + [H] (hydrogen atom)	114.8
C-F	CC(=O)OCC(O)(O)O[C](F)F + [F] (fluorine atom)	127.3

CC(C)(C)C(C)(O)O:

bond	radicals formed	bond dissociation enthalpy (kcal/mol)
C-C	C[C](C)C (tert-butyl radical) + C[C](O)O	83.9
C-C	[CH3] (methyl radical) + C[C](C)C(C)(O)O	86.5
C-C	CC(C)(C)[C](O)O + [CH3] (methyl radical)	87.5
C-O	C[C](O)C(C)(C)C + [OH] (hydroxyl radical)	99.8
C-H	[CH2]C(C)(C)C(C)(O)O + [H] (hydrogen atom)	101.1
C-H	[CH2]C(O)(O)C(C)(C)C + [H] (hydrogen atom)	102.5
O-H	CC(C)(C)C(C)([O])O + [H] (hydrogen atom)	105.8

CC(C)(C)C(O)(O)Cc1ccc(F)cc1:

bond	radicals formed	bond dissociation enthalpy (kcal/mol)
C-C	CC(C)(C)[C](O)O + [CH2]c1ccc(F)cc1	76.3
C-C	C[C](C)C (tert-butyl radical) + O[C](O)Cc1ccc(F)cc1	85.5
C-C	[CH3] (methyl radical) + C[C](C)C(O)(O)Cc1ccc(F)cc1	86.3
C-H	CC(C)(C)C(O)(O)[CH]c1ccc(F)cc1 + [H] (hydrogen atom)	91.4
C-O	CC(C)(C)[C](O)Cc1ccc(F)cc1 + [OH] (hydroxyl radical)	99.7
C-H	[CH2]C(C)(C)C(O)(O)Cc1ccc(F)cc1 + [H] (hydrogen atom)	101.4
C-C	[CH2]C(O)(O)C(C)(C)C + Fc1cc[c]cc1	105.5
O-H	CC(C)(C)C([O])(O)Cc1ccc(F)cc1 + [H] (hydrogen atom)	106.4
C-H	CC(C)(C)C(O)(O)Cc1[c]cc(F)cc1 + [H] (hydrogen atom)	113.7
C-H	CC(C)(C)C(O)(O)Cc1c[c]c(F)cc1 + [H] (hydrogen atom)	115.0
C-F	CC(C)(C)C(O)(O)Cc1cc[c]cc1 + [F] (fluorine atom)	126.6

CC(C)(C)C(O)(O)Cc1ccc(N)cc1:

bond	radicals formed	bond dissociation enthalpy (kcal/mol)
C-C	CC(C)(C)[C](O)O + [CH2]c1ccc(N)cc1	75.5
C-C	C[C](C)C (tert-butyl radical) + Nc1ccc(C[C](O)O)cc1	84.0
C-C	[CH3] (methyl radical) + C[C](C)C(O)(O)Cc1ccc(N)cc1	86.3
C-H	CC(C)(C)C(O)(O)[CH]c1ccc(N)cc1 + [H] (hydrogen atom)	90.4
N-H	CC(C)(C)C(O)(O)Cc1ccc([NH])cc1 + [H] (hydrogen atom)	90.6
C-O	CC(C)(C)[C](O)Cc1ccc(N)cc1 + [OH] (hydroxyl radical)	99.5
C-H	[CH2]C(C)(C)C(O)(O)Cc1ccc(N)cc1 + [H] (hydrogen atom)	101.3
C-N	CC(C)(C)C(O)(O)Cc1cc[c]cc1 + [NH2] (amino radical)	104.2
C-C	[CH2]C(O)(O)C(C)(C)C + Nc1cc[c]cc1	105.7
O-H	CC(C)(C)C([O])(O)Cc1ccc(N)cc1 + [H] (hydrogen atom)	106.1
C-H	CC(C)(C)C(O)(O)Cc1c[c]c(N)cc1 + [H] (hydrogen atom)	113.0
C-H	CC(C)(C)C(O)(O)Cc1[c]cc(N)cc1 + [H] (hydrogen atom)	113.2